Computed conformers (isolated molecules, atoms numbered as in the SMILES, hydrogens last, from a machine-learned potential, ±0.4 kJ/mol)

**CC(=O)N1CC[C@@H](F)CC1=O**

| conformer | shape | energy above the lowest (kJ/mol) |
| --- | --- | --- |
| 1 | C1-C2-N4-C5 174° | 0.0 |
| 2 | C1-C2-N4-C5 -179° | 4.0 |
| 3 | C1-C2-N4-C5 -175° | 4.2 |

**COC(=O)c1ccc(N(N)/C=N\O)nc1**

| conformer | shape | energy above the lowest (kJ/mol) |
| --- | --- | --- |
| 1 | C1-O2-C3-O4 0°; O2-C3-C5-C6 -179°; C7-C8-N9-N10 5°; C8-N9-N10-H21 112°; C8-N9-C11-N12 162°; hydrogen bond N10-H···O13 2.10 Å | 0.0 |
| 2 | C1-O2-C3-O4 0°; O2-C3-C5-C6 -1°; C7-C8-N9-N10 -6°; C8-N9-N10-H21 -111°; C8-N9-C11-N12 -163°; hydrogen bond N10-H···O13 2.10 Å | 1.0 |
| 3 | C1-O2-C3-O4 0°; O2-C3-C5-C6 -179°; C7-C8-N9-N10 159°; C8-N9-N10-H21 85°; C8-N9-C11-N12 -53° | 8.3 |
| 4 | C1-O2-C3-O4 1°; O2-C3-C5-C6 -1°; C7-C8-N9-N10 -158°; C8-N9-N10-H21 29°; C8-N9-C11-N12 52° | 9.2 |

**CNc1nc(C#N)c([Si](C)(C)C)s1**

| conformer | shape | energy above the lowest (kJ/mol) |
| --- | --- | --- |
| 1 | C1-N2-C3-N4 -12°; C5-C8-Si9-C10 179° | 0.0 |
| 2 | C1-N2-C3-N4 164°; C5-C8-Si9-C10 -61° | 0.1 |

**C/N=C(\COC)Cc1ccc(C(F)(F)F)cc1**

| conformer | shape | energy above the lowest (kJ/mol) |
| --- | --- | --- |
| 1 | N2-C3-C4-O5 164°; C3-C4-O5-C6 173°; N2-C3-C7-C8 106°; C3-C7-C8-C9 112°; C10-C11-C12-F13 25° | 0.0 |
| 2 | N2-C3-C4-O5 160°; C3-C4-O5-C6 172°; N2-C3-C7-C8 109°; C3-C7-C8-C9 112°; C10-C11-C12-F13 -149° | 0.2 |
| 3 | N2-C3-C4-O5 145°; C3-C4-O5-C6 -73°; N2-C3-C7-C8 110°; C3-C7-C8-C9 102°; C10-C11-C12-F13 151° | 2.6 |
| 4 | N2-C3-C4-O5 146°; C3-C4-O5-C6 -73°; N2-C3-C7-C8 110°; C3-C7-C8-C9 -76°; C10-C11-C12-F13 -116° | 2.8 |
| 5 | N2-C3-C4-O5 47°; C3-C4-O5-C6 65°; N2-C3-C7-C8 -105°; C3-C7-C8-C9 69°; C10-C11-C12-F13 -28° | 3.1 |

**CC#Cc1cccc(/C=C/[S@@](C)=O)c1**

| conformer | shape | energy above the lowest (kJ/mol) |
| --- | --- | --- |
| 1 | C7-C8-C9-C10 -180°; C9-C10-S11-C12 -118° | 0.0 |
| 2 | C7-C8-C9-C10 1°; C9-C10-S11-C12 -118° | 0.5 |
| 3 | C7-C8-C9-C10 15°; C9-C10-S11-C12 -117° | 0.7 |
| 4 | C7-C8-C9-C10 -178°; C9-C10-S11-C12 120° | 6.7 |
| 5 | C7-C8-C9-C10 -2°; C9-C10-S11-C12 121° | 6.7 |

**c1nc(CN[C@@H]2CC[C@@H]2O[C@H]2CCS[C@@H]3NCNC[C@H]23)n[nH]1**

| conformer | shape | energy above the lowest (kJ/mol) |
| --- | --- | --- |
| 1 | N2-C3-C4-N5 88°; C3-C4-N5-C6 -59°; C4-N5-C6-C7 -151°; C8-C9-O10-C11 68°; C9-O10-C11-C12 76° | 0.0 |
| 2 | N2-C3-C4-N5 158°; C3-C4-N5-C6 165°; C4-N5-C6-C7 -61°; C8-C9-O10-C11 106°; C9-O10-C11-C12 161°; O10 on C11 axial; N16 on C15 equatorial; C19 on C20 axial; S14 on C15 axial; C11 on C20 equatorial | 1.6 |
| 3 | N2-C3-C4-N5 85°; C3-C4-N5-C6 77°; C4-N5-C6-C7 176°; C8-C9-O10-C11 81°; C9-O10-C11-C12 85° | 3.2 |
| 4 | N2-C3-C4-N5 85°; C3-C4-N5-C6 -66°; C4-N5-C6-C7 -125°; C8-C9-O10-C11 -179°; C9-O10-C11-C12 154°; hydrogen bond N5-H···O10 2.23 Å | 8.9 |
| 5 | N2-C3-C4-N5 51°; C3-C4-N5-C6 -174°; C4-N5-C6-C7 -88°; C8-C9-O10-C11 96°; C9-O10-C11-C12 165° | 10.2 |